Conformers (calculated, gas phase, atoms numbered as in the SMILES, hydrogens last, ±0.004 eV):

COc1ccc([C@@H](c2ccccc2)[C@@H]2CO2)cc1

conformer: shape | ΔE (eV)
1: C1-O2-C3-C4 179°; C5-C6-C7-C8 127°; C6-C7-C8-C9 97°; C6-C7-C14-C15 22° | 0.000
2: C1-O2-C3-C4 -1°; C5-C6-C7-C8 126°; C6-C7-C8-C9 98°; C6-C7-C14-C15 23° | 0.003
3: C1-O2-C3-C4 -179°; C5-C6-C7-C8 45°; C6-C7-C8-C9 -130°; C6-C7-C14-C15 146° | 0.014
4: C1-O2-C3-C4 1°; C5-C6-C7-C8 37°; C6-C7-C8-C9 56°; C6-C7-C14-C15 149° | 0.020
5: C1-O2-C3-C4 1°; C5-C6-C7-C8 -94°; C6-C7-C8-C9 26°; C6-C7-C14-C15 -105° | 0.025

COc1ccc([C@@H](c2ccccc2)[C@H]2CO2)cc1

1: C1-O2-C3-C4 2°; C5-C6-C7-C8 -102°; C6-C7-C8-C9 51°; C6-C7-C14-C15 -148° | 0.000
2: C1-O2-C3-C4 -1°; C5-C6-C7-C8 -58°; C6-C7-C8-C9 -33°; C6-C7-C14-C15 84° | 0.023
3: C1-O2-C3-C4 -1°; C5-C6-C7-C8 -27°; C6-C7-C8-C9 95°; C6-C7-C14-C15 -21° | 0.024
4: C1-O2-C3-C4 2°; C5-C6-C7-C8 158°; C6-C7-C8-C9 -91°; C6-C7-C14-C15 -20° | 0.024

Nc1ccccc1C#Cc1cccc(S(N)(=O)=O)c1

1: H20-N1-C2-C3 161°; C13-C14-S15-N16 86°; C14-S15-N16-H29 112° | 0.000
2: H20-N1-C2-C3 27°; C13-C14-S15-N16 -93°; C14-S15-N16-H29 -116° | 0.011
3: H20-N1-C2-C3 -160°; C13-C14-S15-N16 88°; C14-S15-N16-H29 -117° | 0.011
4: H20-N1-C2-C3 -27°; C13-C14-S15-N16 -91°; C14-S15-N16-H29 115° | 0.017
5: H20-N1-C2-C3 -163°; C13-C14-S15-N16 -92°; C14-S15-N16-H29 115° | 0.034

CP(C)c1nnccc1[C@@H](C#N)c1cnn[nH]1

1: C1-P2-C4-N5 -49°; C8-C9-C10-C11 -26°; C9-C10-C13-C14 -92° | 0.000
2: C1-P2-C4-N5 -74°; C8-C9-C10-C11 -14°; C9-C10-C13-C14 132° | 0.027
3: C1-P2-C4-N5 -71°; C8-C9-C10-C11 127°; C9-C10-C13-C14 101° | 0.033
4: C1-P2-C4-N5 40°; C8-C9-C10-C11 -21°; C9-C10-C13-C14 -11° | 0.036
5: C1-P2-C4-N5 67°; C8-C9-C10-C11 115°; C9-C10-C13-C14 55° | 0.074

CO[C@@H]1CC[C@@H](CO)[C@@H](O)N1C(=O)Nc1ccsc1

1: C1-O2-C3-C4 -86°; C5-C6-C7-O8 49°; C6-C7-O8-H31 53°; C6-C9-O10-H33 -168°; C9-N11-C12-O13 -2°; hydrogen bond O8-H···O10 1.98 Å; hydrogen bond O10-H···O13 2.02 Å; hydrogen bond N14-H···O2 1.83 Å | 0.000
2: C1-O2-C3-C4 -66°; C5-C6-C7-O8 54°; C6-C7-O8-H31 54°; C6-C9-O10-H33 -172°; C9-N11-C12-O13 15°; hydrogen bond O8-H···O10 1.99 Å; hydrogen bond N14-H···O2 2.23 Å | 0.021
3: C1-O2-C3-C4 -173°; C5-C6-C7-O8 56°; C6-C7-O8-H31 57°; C6-C9-O10-H33 70°; C9-N11-C12-O13 -169°; hydrogen bond O8-H···O10 2.08 Å; hydrogen bond N14-H···O10 2.08 Å | 0.061
4: C1-O2-C3-C4 -67°; C5-C6-C7-O8 -171°; C6-C7-O8-H31 -167°; C6-C9-O10-H33 -171°; C9-N11-C12-O13 17°; hydrogen bond N14-H···O2 2.26 Å | 0.076
5: C1-O2-C3-C4 -85°; C5-C6-C7-O8 -67°; C6-C7-O8-H31 174°; C6-C9-O10-H33 -169°; C9-N11-C12-O13 -3°; hydrogen bond O10-H···O13 2.05 Å; hydrogen bond N14-H···O2 1.83 Å | 0.092

CO[C@@H]1CC[C@H](CO)[C@@H](O)N1C(=O)Nc1ccsc1

1: C1-O2-C3-C4 -168°; C5-C6-C7-O8 164°; C6-C7-O8-H31 53°; C6-C9-O10-H33 59°; C9-N11-C12-O13 -172°; hydrogen bond O8-H···O10 2.08 Å; hydrogen bond N14-H···O10 1.85 Å | 0.000
2: C1-O2-C3-C4 -170°; C5-C6-C7-O8 -176°; C6-C7-O8-H31 174°; C6-C9-O10-H33 -47°; C9-N11-C12-O13 156°; hydrogen bond O10-H···O8 1.94 Å; hydrogen bond N14-H···O10 1.85 Å | 0.007
3: C1-O2-C3-C4 -171°; C5-C6-C7-O8 -60°; C6-C7-O8-H31 -169°; C6-C9-O10-H33 -177°; C9-N11-C12-O13 -10°; hydrogen bond O10-H···O13 1.91 Å | 0.019
4: C1-O2-C3-C4 71°; C5-C6-C7-O8 -68°; C6-C7-O8-H31 -49°; C6-C9-O10-H33 -166°; C9-N11-C12-O13 -15°; hydrogen bond O10-H···O13 2.14 Å; hydrogen bond N14-H···O2 1.81 Å | 0.030
5: C1-O2-C3-C4 -90°; C5-C6-C7-O8 167°; C6-C7-O8-H31 169°; C6-C9-O10-H33 -167°; C9-N11-C12-O13 -2°; hydrogen bond O10-H···O13 2.10 Å; hydrogen bond N14-H···O2 1.84 Å | 0.081